Bond strengths of COC(=O)C[SiH2]c1ccco1 (calculated, isolated molecules, 298.15 K, machine-learned potential, ±0.5 kcal/mol)

bond: radicals formed; bond dissociation enthalpy (kcal/mol)
- C-Si: [CH2]C(=O)OC + [SiH2]c1ccco1; 84.6
- C-O: methyl radical ([CH3]) + [O]C(=O)C[SiH2]c1ccco1; 87.4
- Si-H: COC(=O)C[SiH]c1ccco1 + hydrogen atom ([H]); 91.3
- C-C: CO[C]=O + [CH2][SiH2]c1ccco1; 93.4
- C-H: COC(=O)[CH][SiH2]c1ccco1 + hydrogen atom ([H]); 97.1
- C-H: [CH2]OC(=O)C[SiH2]c1ccco1 + hydrogen atom ([H]); 99.5
- C-O: methoxy radical (C[O]) + O=[C]C[SiH2]c1ccco1; 100.3
- C-Si: COC(=O)C[SiH2] + [c]1ccco1; 110.6
- C-H: COC(=O)C[SiH2]c1cc[c]o1 + hydrogen atom ([H]); 119.2
- C-H: COC(=O)C[SiH2]c1c[c]co1 + hydrogen atom ([H]); 119.8
- C-H: COC(=O)C[SiH2]c1[c]cco1 + hydrogen atom ([H]); 119.9